Proton affinities, calculated (gas phase, 298.15 K, machine-learned potential, ±0.02 eV):

**NC1SC2CCSC2S1**

| ion formed | atom | proton affinity (eV) |
| --- | --- | --- |
| [NH3+]C1SC2CCSC2S1 | N | 9.671 |
| NC1SC2CC[SH+]C2S1 | S | 8.796 |

**NCC(=O)c1nnns1**

| ion formed | atom | proton affinity (eV) |
| --- | --- | --- |
| [NH3+]CC(=O)c1nnns1 | N | 9.070 |
| NCC(=O)c1[nH+]nns1 | N | 8.874 |
| NCC(=O)c1n[nH+]ns1 | N | 8.738 |
| NCC(=O)c1nn[nH+]s1 | N | 8.480 |

**NCC(F)C1SCCS1**

| ion formed | atom | proton affinity (eV) |
| --- | --- | --- |
| [NH3+]CC(F)C1SCCS1 | N | 9.670 |
| NCC(F)C1SCC[SH+]1 | S | 8.739 |

**NCC1(Cl)CCSC1**

| ion formed | atom | proton affinity (eV) |
| --- | --- | --- |
| [NH3+]CC1(Cl)CCSC1 | N | 9.371 |
| NCC1(Cl)CC[SH+]C1 | S | 8.889 |

**NCC12CCC1SCS2**

| ion formed | atom | proton affinity (eV) |
| --- | --- | --- |
| [NH3+]CC12CCC1SCS2 | N | 9.768 |
| NCC12CCC1SC[SH+]2 | S | 8.963 |
| NCC12CCC1[SH+]CS2 | S | 8.757 |

**NCC12CCCC1OC2**

| ion formed | atom | proton affinity (eV) |
| --- | --- | --- |
| [NH3+]CC12CCCC1OC2 | N | 9.485 |
| NCC12CCCC1[OH+]C2 | O | 8.933 |

**NCC1CC(O)CS1**

| ion formed | atom | proton affinity (eV) |
| --- | --- | --- |
| [NH3+]CC1CC(O)CS1 | N | 9.934 |
| NCC1CC(O)C[SH+]1 | S | 8.825 |